Enthalpies of homolysis, calculated (isolated molecules, 298.15 K, some bonds left out, machine-learned potential, ±0.6 kcal/mol)

COC(=O)c1ccnc(Br)c1

| bond | radicals formed | enthalpy of homolysis (kcal/mol) |
| --- | --- | --- |
| C-Br | COC(=O)c1c[c]ncc1 + bromine atom ([Br]) | 77.5 |
| C-O | methyl radical ([CH3]) + [O]C(=O)c1ccnc(Br)c1 | 89.6 |
| C-H | [CH2]OC(=O)c1ccnc(Br)c1 + hydrogen atom ([H]) | 99.6 |
| C-O | methoxy radical (C[O]) + O=[C]c1ccnc(Br)c1 | 102.1 |
| C-C | CO[C]=O + Brc1c[c]ccn1 | 105.8 |
| C-H | COC(=O)c1c[c]nc(Br)c1 + hydrogen atom ([H]) | 108.9 |
| C-H | COC(=O)c1[c]c(Br)ncc1 + hydrogen atom ([H]) | 115.4 |
| C-H | COC(=O)c1[c]cnc(Br)c1 + hydrogen atom ([H]) | 115.4 |

COC(=O)c1ccnc(C(=O)OC)c1

| bond | radicals formed | enthalpy of homolysis (kcal/mol) |
| --- | --- | --- |
| C-O | COC(=O)c1ccnc(C([O])=O)c1 + methyl radical ([CH3]) | 87.8 |
| C-O | methyl radical ([CH3]) + COC(=O)c1cc(C([O])=O)ccn1 | 89.4 |
| C-H | [CH2]OC(=O)c1cc(C(=O)OC)ccn1 + hydrogen atom ([H]) | 99.2 |
| C-H | [CH2]OC(=O)c1ccnc(C(=O)OC)c1 + hydrogen atom ([H]) | 99.5 |
| C-C | COC(=O)c1c[c]ncc1 + CO[C]=O | 100.3 |
| C-O | COC(=O)c1ccnc([C]=O)c1 + methoxy radical (C[O]) | 100.7 |
| C-O | methoxy radical (C[O]) + COC(=O)c1cc([C]=O)ccn1 | 102.0 |
| C-C | CO[C]=O + COC(=O)c1c[c]ccn1 | 105.9 |
| C-H | COC(=O)c1c[c]nc(C(=O)OC)c1 + hydrogen atom ([H]) | 108.1 |
| C-H | COC(=O)c1[c]cnc(C(=O)OC)c1 + hydrogen atom ([H]) | 115.0 |
| C-H | COC(=O)c1[c]c(C(=O)OC)ncc1 + hydrogen atom ([H]) | 116.0 |

COC(=O)c1ccnc(C(C)=O)c1

| bond | radicals formed | enthalpy of homolysis (kcal/mol) |
| --- | --- | --- |
| C-C | COC(=O)c1ccnc([C]=O)c1 + methyl radical ([CH3]) | 88.9 |
| C-O | methyl radical ([CH3]) + CC(=O)c1cc(C([O])=O)ccn1 | 89.4 |
| C-C | COC(=O)c1c[c]ncc1 + acetyl radical (C[C]=O) | 94.1 |
| C-H | [CH2]C(=O)c1cc(C(=O)OC)ccn1 + hydrogen atom ([H]) | 95.6 |
| C-H | [CH2]OC(=O)c1ccnc(C(C)=O)c1 + hydrogen atom ([H]) | 99.5 |
| C-O | methoxy radical (C[O]) + CC(=O)c1cc([C]=O)ccn1 | 102.1 |
| C-C | CO[C]=O + CC(=O)c1c[c]ccn1 | 105.6 |
| C-H | COC(=O)c1c[c]nc(C(C)=O)c1 + hydrogen atom ([H]) | 108.3 |
| C-H | COC(=O)c1[c]cnc(C(C)=O)c1 + hydrogen atom ([H]) | 115.2 |
| C-H | COC(=O)c1[c]c(C(C)=O)ncc1 + hydrogen atom ([H]) | 116.2 |

COC(=O)c1ccnc(C(C)C)c1

| bond | radicals formed | enthalpy of homolysis (kcal/mol) |
| --- | --- | --- |
| C-C | C[CH]c1cc(C(=O)OC)ccn1 + methyl radical ([CH3]) | 77.1 |
| C-H | COC(=O)c1ccnc([C](C)C)c1 + hydrogen atom ([H]) | 86.9 |
| C-O | methyl radical ([CH3]) + CC(C)c1cc(C([O])=O)ccn1 | 88.5 |
| C-C | COC(=O)c1c[c]ncc1 + isopropyl radical (C[CH]C) | 98.5 |
| C-H | [CH2]OC(=O)c1ccnc(C(C)C)c1 + hydrogen atom ([H]) | 99.4 |
| C-O | methoxy radical (C[O]) + CC(C)c1cc([C]=O)ccn1 | 101.4 |
| C-H | [CH2]C(C)c1cc(C(=O)OC)ccn1 + hydrogen atom ([H]) | 102.4 |
| C-C | CO[C]=O + CC(C)c1c[c]ccn1 | 105.8 |
| C-H | COC(=O)c1c[c]nc(C(C)C)c1 + hydrogen atom ([H]) | 107.2 |
| C-H | COC(=O)c1[c]c(C(C)C)ncc1 + hydrogen atom ([H]) | 113.9 |
| C-H | COC(=O)c1[c]cnc(C(C)C)c1 + hydrogen atom ([H]) | 114.6 |

COC(=O)c1ccnc(C(N)=O)c1

| bond | radicals formed | enthalpy of homolysis (kcal/mol) |
| --- | --- | --- |
| C-O | methyl radical ([CH3]) + NC(=O)c1cc(C([O])=O)ccn1 | 89.5 |
| C-H | [CH2]OC(=O)c1ccnc(C(N)=O)c1 + hydrogen atom ([H]) | 99.6 |
| C-C | COC(=O)c1c[c]ncc1 + N[C]=O | 100.1 |
| C-O | methoxy radical (C[O]) + NC(=O)c1cc([C]=O)ccn1 | 102.1 |
| C-N | COC(=O)c1ccnc([C]=O)c1 + amino radical ([NH2]) | 105.2 |
| C-C | CO[C]=O + NC(=O)c1c[c]ccn1 | 105.8 |
| C-H | COC(=O)c1c[c]nc(C(N)=O)c1 + hydrogen atom ([H]) | 108.8 |
| C-H | COC(=O)c1[c]cnc(C(N)=O)c1 + hydrogen atom ([H]) | 115.5 |
| N-H | COC(=O)c1ccnc(C([NH])=O)c1 + hydrogen atom ([H]) | 116.5 |
| C-H | COC(=O)c1[c]c(C(N)=O)ncc1 + hydrogen atom ([H]) | 116.8 |

COC(=O)c1ccnc(C2CC2)c1

| bond | radicals formed | enthalpy of homolysis (kcal/mol) |
| --- | --- | --- |
| C-O | methyl radical ([CH3]) + [O]C(=O)c1ccnc(C2CC2)c1 | 88.4 |
| C-H | COC(=O)c1ccnc([C]2CC2)c1 + hydrogen atom ([H]) | 101.3 |
| C-O | methoxy radical (C[O]) + O=[C]c1ccnc(C2CC2)c1 | 101.4 |
| C-C | CO[C]=O + [c]1ccnc(C2CC2)c1 | 105.9 |
| C-H | COC(=O)c1c[c]nc(C2CC2)c1 + hydrogen atom ([H]) | 107.3 |
| C-H | COC(=O)c1ccnc(C2[CH]C2)c1 + hydrogen atom ([H]) | 109.0 |
| C-C | COC(=O)c1c[c]ncc1 + [CH]1CC1 | 111.5 |
| C-H | COC(=O)c1[c]c(C2CC2)ncc1 + hydrogen atom ([H]) | 114.1 |
| C-H | COC(=O)c1[c]cnc(C2CC2)c1 + hydrogen atom ([H]) | 114.9 |

COC(=O)c1ccnc(CO)c1

| bond | radicals formed | enthalpy of homolysis (kcal/mol) |
| --- | --- | --- |
| C-H | COC(=O)c1ccnc([CH]O)c1 + hydrogen atom ([H]) | 79.2 |
| C-O | [CH2]c1cc(C(=O)OC)ccn1 + hydroxyl radical ([OH]) | 84.5 |
| C-O | methyl radical ([CH3]) + [O]C(=O)c1ccnc(CO)c1 | 89.1 |
| C-C | COC(=O)c1c[c]ncc1 + [CH2]O | 98.1 |
| C-H | [CH2]OC(=O)c1ccnc(CO)c1 + hydrogen atom ([H]) | 99.5 |
| C-O | methoxy radical (C[O]) + O=[C]c1ccnc(CO)c1 | 101.8 |
| C-C | CO[C]=O + OCc1c[c]ccn1 | 105.9 |
| O-H | COC(=O)c1ccnc(C[O])c1 + hydrogen atom ([H]) | 106.4 |
| C-H | COC(=O)c1c[c]nc(CO)c1 + hydrogen atom ([H]) | 108.9 |
| C-H | COC(=O)c1[c]c(CO)ncc1 + hydrogen atom ([H]) | 114.4 |
| C-H | COC(=O)c1[c]cnc(CO)c1 + hydrogen atom ([H]) | 115.2 |

COC(=O)c1ccnc(N)c1

| bond | radicals formed | enthalpy of homolysis (kcal/mol) |
| --- | --- | --- |
| C-O | methyl radical ([CH3]) + Nc1cc(C([O])=O)ccn1 | 88.3 |
| N-H | COC(=O)c1ccnc([NH])c1 + hydrogen atom ([H]) | 95.7 |
| C-H | [CH2]OC(=O)c1ccnc(N)c1 + hydrogen atom ([H]) | 99.3 |
| C-O | methoxy radical (C[O]) + Nc1cc([C]=O)ccn1 | 101.2 |
| C-N | COC(=O)c1c[c]ncc1 + amino radical ([NH2]) | 105.7 |
| C-C | CO[C]=O + Nc1c[c]ccn1 | 106.1 |
| C-H | COC(=O)c1c[c]nc(N)c1 + hydrogen atom ([H]) | 107.9 |
| C-H | COC(=O)c1[c]c(N)ncc1 + hydrogen atom ([H]) | 114.2 |
| C-H | COC(=O)c1[c]cnc(N)c1 + hydrogen atom ([H]) | 115.6 |